# Conformers (calculated, gas phase, atoms numbered as in the SMILES, hydrogens last, ±0.1 kcal/mol)

## C=CC/C=C\[C@@H]([SiH3])OC=C

conformer: shape | ΔE (kcal/mol)
1: C1-C2-C3-C4 -119°; C2-C3-C4-C5 108°; C4-C5-C6-Si7 90°; C5-C6-O8-C9 74°; C6-O8-C9-C10 -1° | 0.00
2: C1-C2-C3-C4 9°; C2-C3-C4-C5 -109°; C4-C5-C6-Si7 99°; C5-C6-O8-C9 75°; C6-O8-C9-C10 0° | 0.13
3: C1-C2-C3-C4 8°; C2-C3-C4-C5 -98°; C4-C5-C6-Si7 112°; C5-C6-O8-C9 68°; C6-O8-C9-C10 173° | 1.62
4: C1-C2-C3-C4 122°; C2-C3-C4-C5 -91°; C4-C5-C6-Si7 107°; C5-C6-O8-C9 158°; C6-O8-C9-C10 1° | 1.86

## C=CO[C@@H](Br)/C=C/CC#N

1: C1-C2-O3-C4 -6°; C2-O3-C4-Br5 77°; O3-C4-C6-C7 130°; C6-C7-C8-C9 1° | 0.00
2: C1-C2-O3-C4 -172°; C2-O3-C4-Br5 72°; O3-C4-C6-C7 -2°; C6-C7-C8-C9 -2° | 0.00
3: C1-C2-O3-C4 -174°; C2-O3-C4-Br5 71°; O3-C4-C6-C7 132°; C6-C7-C8-C9 2° | 0.81
4: C1-C2-O3-C4 -174°; C2-O3-C4-Br5 72°; O3-C4-C6-C7 1°; C6-C7-C8-C9 -122° | 0.91
5: C1-C2-O3-C4 -168°; C2-O3-C4-Br5 71°; O3-C4-C6-C7 131°; C6-C7-C8-C9 125° | 1.29

## C=CO[C@@H](Br)/C=C\CC#N

1: C1-C2-O3-C4 -6°; C2-O3-C4-Br5 77°; O3-C4-C6-C7 156°; C6-C7-C8-C9 -123° | 0.00
2: C1-C2-O3-C4 -8°; C2-O3-C4-Br5 78°; O3-C4-C6-C7 -30°; C6-C7-C8-C9 94° | 0.50
3: C1-C2-O3-C4 -5°; C2-O3-C4-Br5 76°; O3-C4-C6-C7 154°; C6-C7-C8-C9 135° | 0.52
4: C1-C2-O3-C4 -7°; C2-O3-C4-Br5 77°; O3-C4-C6-C7 -34°; C6-C7-C8-C9 -157° | 0.64
5: C1-C2-O3-C4 -177°; C2-O3-C4-Br5 71°; O3-C4-C6-C7 -36°; C6-C7-C8-C9 -153° | 1.20

## C=CO[C@@H](Br)/C=C/CC(=O)O

1: C1-C2-O3-C4 -7°; C2-O3-C4-Br5 78°; O3-C4-C6-C7 129°; C6-C7-C8-C9 130°; C7-C8-C9-O10 13° | 0.00
2: C1-C2-O3-C4 -7°; C2-O3-C4-Br5 78°; O3-C4-C6-C7 -2°; C6-C7-C8-C9 -133°; C7-C8-C9-O10 -12° | 0.15
3: C1-C2-O3-C4 -6°; C2-O3-C4-Br5 77°; O3-C4-C6-C7 -2°; C6-C7-C8-C9 128°; C7-C8-C9-O10 13° | 0.46
4: C1-C2-O3-C4 -174°; C2-O3-C4-Br5 72°; O3-C4-C6-C7 131°; C6-C7-C8-C9 133°; C7-C8-C9-O10 14° | 0.70
5: C1-C2-O3-C4 -178°; C2-O3-C4-Br5 71°; O3-C4-C6-C7 127°; C6-C7-C8-C9 -133°; C7-C8-C9-O10 -19° | 0.92

## C=CO[C@@H](Br)/C=C\CC(=O)O

1: C1-C2-O3-C4 -5°; C2-O3-C4-Br5 77°; O3-C4-C6-C7 154°; C6-C7-C8-C9 -84°; C7-C8-C9-O10 94° | 0.00
2: C1-C2-O3-C4 -167°; C2-O3-C4-Br5 74°; O3-C4-C6-C7 151°; C6-C7-C8-C9 -83°; C7-C8-C9-O10 94° | 0.47
3: C1-C2-O3-C4 -6°; C2-O3-C4-Br5 78°; O3-C4-C6-C7 -17°; C6-C7-C8-C9 82°; C7-C8-C9-O10 18° | 1.46
4: C1-C2-O3-C4 -169°; C2-O3-C4-Br5 71°; O3-C4-C6-C7 -23°; C6-C7-C8-C9 88°; C7-C8-C9-O10 20° | 1.69
5: C1-C2-O3-C4 -5°; C2-O3-C4-Br5 77°; O3-C4-C6-C7 14°; C6-C7-C8-C9 -74°; C7-C8-C9-O10 147° | 2.23

## C=CO[C@@H](Br)/C=C/CN

1: C1-C2-O3-C4 -6°; C2-O3-C4-Br5 77°; O3-C4-C6-C7 129°; C6-C7-C8-N9 0°; C7-C8-N9-H18 -60° | 0.00
2: C1-C2-O3-C4 -6°; C2-O3-C4-Br5 77°; O3-C4-C6-C7 -1°; C6-C7-C8-N9 5°; C7-C8-N9-H18 69° | 0.00
3: C1-C2-O3-C4 -6°; C2-O3-C4-Br5 77°; O3-C4-C6-C7 129°; C6-C7-C8-N9 125°; C7-C8-N9-H18 175° | 0.13
4: C1-C2-O3-C4 -5°; C2-O3-C4-Br5 77°; O3-C4-C6-C7 129°; C6-C7-C8-N9 -124°; C7-C8-N9-H18 67° | 0.15
5: C1-C2-O3-C4 -6°; C2-O3-C4-Br5 77°; O3-C4-C6-C7 131°; C6-C7-C8-N9 -115°; C7-C8-N9-H18 -63° | 0.25